Calculated positions (bohr), a molecule relaxed and distorted. Atoms in the order of the SMILES, hydrogens last

OC/C=C/[C@H]1C[C@H]1S:

Relaxed:
atom x y z
O1 1.550 -6.640 1.356
C2 0.744 -4.371 2.555
C3 1.553 -2.074 1.130
C4 -0.075 -0.416 0.145
C5 0.686 1.838 -1.294
C6 -0.944 2.795 -3.425
C7 -0.733 4.317 -1.044
S8 -3.502 4.605 0.838
H9 0.944 -6.594 -0.352
H10 -1.308 -4.352 2.803
H11 1.608 -4.417 4.423
H12 3.572 -1.819 0.867
H13 -2.086 -0.705 0.415
H14 2.704 2.059 -1.538
H15 -2.707 1.812 -3.733
H16 -0.034 3.507 -5.105
H17 0.413 6.003 -1.141
H18 -2.378 4.453 3.100

0.0434 hartree higher:
atom x y z
O1 1.404 -6.679 1.371
C2 0.746 -4.347 2.561
C3 1.458 -2.021 1.086
C4 0.019 -0.413 0.166
C5 0.631 1.784 -1.292
C6 -1.079 2.789 -3.471
C7 -0.733 4.432 -1.111
S8 -3.469 4.544 0.841
H9 0.865 -6.598 -0.334
H10 -1.375 -4.241 2.835
H11 1.534 -4.450 4.386
H12 3.612 -1.774 0.870
H13 -2.228 -0.680 0.461
H14 2.539 1.950 -1.511
H15 -2.664 1.663 -3.568
H16 -0.012 3.563 -5.041
H17 0.534 6.068 -1.048
H18 -2.490 4.388 3.039